Bond dissociation enthalpies of C=Cc1cncc(C(C)=O)c1 (computed, gas phase, 298.15 K, machine-learned potential, ±0.5 kcal/mol)

{"bond": "C-C", "radicals_formed": "C=Cc1cncc([C]=O)c1 + [CH3]", "bond_dissociation_enthalpy_kcal_per_mol": 85.8}
{"bond": "C-H", "radicals_formed": "[CH2]C(=O)c1cncc(C=C)c1 + [H]", "bond_dissociation_enthalpy_kcal_per_mol": 96.6}
{"bond": "C-C", "radicals_formed": "C=Cc1c[c]cnc1 + C[C]=O", "bond_dissociation_enthalpy_kcal_per_mol": 97.8}
{"bond": "C-H", "radicals_formed": "C=[C]c1cncc(C(C)=O)c1 + [H]", "bond_dissociation_enthalpy_kcal_per_mol": 103.9}
{"bond": "C-H", "radicals_formed": "C=Cc1cn[c]c(C(C)=O)c1 + [H]", "bond_dissociation_enthalpy_kcal_per_mol": 106.5}
{"bond": "C-H", "radicals_formed": "C=Cc1[c]ncc(C(C)=O)c1 + [H]", "bond_dissociation_enthalpy_kcal_per_mol": 106.5}
{"bond": "C-H", "radicals_formed": "[CH]=Cc1cncc(C(C)=O)c1 + [H]", "bond_dissociation_enthalpy_kcal_per_mol": 111.3}
{"bond": "C-H", "radicals_formed": "C=Cc1[c]c(C(C)=O)cnc1 + [H]", "bond_dissociation_enthalpy_kcal_per_mol": 111.5}
{"bond": "C-C", "radicals_formed": "[CH]=C + CC(=O)c1c[c]cnc1", "bond_dissociation_enthalpy_kcal_per_mol": 116.6}